## Enthalpies of isomers of C13H19NO2 (computed, isolated molecules, 298.15 K, from a machine-learned potential, ±0.7 kcal/mol)

isomer: enthalpy above the lowest of these (kcal/mol)
Cc1ccc(C[C@@H](C)OC(=O)CCN)cc1: 0.0
CC(=O)NCOc1cccc(C(C)(C)C)c1: 3.8
CC(C)(C)CC(=N)OCOc1ccccc1: 22.9
COc1ccc(COC(=N)CC(C)C)cc1: 27.1
COC(=O)c1cc(C(C)C)cc(C(C)C)n1: 2.6